**Geometry (computed, gas phase, Å, at the energy minimum)**

31
C9H14N4O4
H 1.4275 -1.8671 0.1428
C -0.7115 0.4487 -0.1901
H 1.9158 0.9375 1.5282
O -0.9999 -2.9559 -0.5015
N 0.6322 -1.2638 0.0231
C -0.6101 -1.6641 -0.3183
N -0.7307 -5.1329 -0.6987
O 1.0951 -3.8429 -0.2851
N 2.8745 0.7980 -0.3410
H 3.5633 1.4890 -0.0539
C 1.6748 1.0426 0.4624
C 1.1950 2.4661 0.1679
C -2.6288 1.8699 0.5090
N -1.4620 -0.6882 -0.4548
C -0.0892 -3.9689 -0.4814
C -0.2469 2.7029 0.6214
H -3.2559 0.3080 -0.4210
C 0.5751 0.1148 0.0974
H -1.7012 -5.1375 -0.9431
H -1.3661 2.2250 -1.1640
H 3.6572 -0.8944 -0.6930
H -2.9665 2.9024 0.6051
H -0.3314 2.4771 1.6889
H 1.8631 3.1797 0.6530
O 3.4433 -0.4449 0.1281
C -1.2523 1.8386 -0.1460
H -2.5504 1.4462 1.5180
H 1.2671 2.6267 -0.9104
H -0.1783 -5.9622 -0.7871
H -0.4979 3.7568 0.4961
O -3.6052 1.1932 -0.2518
SMILES: NC(=O)Oc1nc2c([nH]1)[C@@H](NO)CC[C@@H]2CO

35
C14H18O3
H -3.5871 -0.1607 -2.7260
H -3.8370 0.2563 -1.0172
H 4.2823 2.7727 -0.0714
C 1.2375 -0.7663 0.1204
H 0.8422 -0.2324 2.9269
H 1.9890 -1.2371 0.7602
O -1.3718 0.5883 3.9049
C 1.1680 1.0717 -1.5902
C -0.9691 0.8716 2.8022
C -0.0280 -0.5164 0.9528
H -4.4990 -1.2468 -1.6406
H -1.4217 -1.6372 2.1688
H 0.3047 0.5825 -2.0240
H -1.5541 1.5544 2.1558
C -3.6630 -0.5571 -1.7200
H 0.8937 1.2005 1.8742
C 0.2895 0.3431 2.1830
O -1.3658 -1.2045 -2.0072
C 2.9220 1.1173 0.0486
O -2.5098 -1.9149 -0.2007
H -0.6825 -2.8151 -0.5506
C -0.6787 -1.8292 1.3917
H 3.4251 0.6717 0.8978
C -2.3826 -1.2486 -1.3596
H -0.7327 0.0401 0.3253
C 1.6500 2.2549 -2.1373
H 1.1551 2.6901 -2.9944
C -1.3487 -2.6173 0.2849
H 0.9976 -1.4674 -0.6796
C 1.7975 0.4909 -0.4864
H 3.1456 3.7942 -2.0192
H 0.0857 -2.4681 1.8449
C 3.4076 2.3020 -0.4981
C 2.7703 2.8753 -1.5916
H -1.7316 -3.5584 0.6719
SMILES: CC(=O)OCC[C@@H](CC=O)Cc1ccccc1

22
C9H9FO2S
H -3.4607 -0.8536 -1.6193
C 3.2328 -0.1001 3.4531
S 2.0994 1.6396 1.9579
H -1.7497 -0.6937 -3.4801
H 2.3388 -1.9038 2.5290
F -4.1751 0.9852 -2.0103
C -2.1827 0.1843 -3.0034
H -2.2641 0.9998 -3.7164
H 0.7076 -1.5383 0.5385
C -0.7150 -0.2864 -1.2334
H 0.2365 1.3986 -0.2095
H 3.6551 2.0332 3.7875
H -4.1501 -0.6032 -3.2423
C 2.4251 -0.8277 2.5444
C 1.7425 -0.0214 1.6641
C 0.8420 -0.4661 0.6268
O -0.9038 -1.4698 -1.3902
H 3.8427 -0.5498 4.2202
C 3.1524 1.2487 3.2477
C -3.5390 -0.1621 -2.4548
O -1.3025 0.6666 -1.9840
C 0.1677 0.3198 -0.2253
SMILES: O=C(/C=C/c1cccs1)OCCF

22
C9H9FO2S
O -0.9282 -0.1666 0.4639
C -0.1879 -1.0923 0.2215
O -0.5895 -2.3811 0.2807
C 2.3528 3.8806 -0.0757
S 3.2105 2.4528 -0.4195
H -2.0072 -3.6019 1.0112
H 2.8453 4.8370 -0.1228
C 1.8206 1.4575 -0.1410
C 2.0251 0.0344 -0.3093
H -0.2286 1.8187 0.4233
F -2.6537 -3.4129 -1.4587
H 0.3324 4.3860 0.4948
C -1.9576 -2.5807 0.6440
H -2.7138 -1.4510 -1.0231
H -3.9138 -2.4786 -0.2012
C 1.2254 -1.0434 -0.1680
C 1.0464 3.6176 0.2424
H -2.2388 -1.8820 1.4301
C 0.7376 2.2385 0.2068
H 1.6615 -2.0124 -0.3601
H 3.0391 -0.2125 -0.6069
C -2.8777 -2.4078 -0.5326
SMILES: O=C(/C=C\c1cccs1)OCCF

25
C10H9NO4S
H -2.8518 -3.2229 1.6937
C 4.3476 -0.4559 -1.3274
O -4.0248 -0.8778 0.6224
C 3.2540 -0.1597 -2.2605
O 2.5575 1.9645 -0.9123
H 3.1673 -0.9648 -2.9829
O 2.0020 -0.1074 -1.5846
C -2.1861 -2.3625 1.6883
N 5.2068 -0.7143 -0.5997
C -1.9687 1.1514 1.1260
C -1.6038 0.0222 0.4002
C 1.7761 1.0513 -0.9188
H -1.1587 -2.6751 1.5255
H 0.8082 3.0115 0.5401
H -1.3712 3.1192 1.7356
H -2.2881 -1.7956 2.6093
H -0.1468 -0.9224 -0.8591
O -2.4343 -2.0775 -0.8765
C 0.1182 2.1807 0.5125
C -1.0980 2.2345 1.1798
C 0.4685 1.0451 -0.2179
S -2.7071 -1.3581 0.3315
H -2.9299 1.1773 1.6192
C -0.3948 -0.0456 -0.2802
H 3.4579 0.7819 -2.7643
SMILES: CS(=O)(=O)c1cccc(C(=O)OCC#N)c1

14
C4H7ClOSi
Si -0.7881 -1.1704 -1.4188
H 0.0369 -2.3914 -1.3469
H -1.3270 0.1757 1.4021
Cl -0.8084 2.4553 1.4391
C -0.3872 0.6998 1.5498
C 0.2616 0.3151 -0.9417
H -0.2637 1.2466 -1.1662
H -0.0354 0.5334 2.5622
H 1.1618 0.3159 -1.5579
C 1.8454 0.0438 0.9317
O 2.9221 -0.2151 1.2872
H -1.3177 -1.0130 -2.7875
C 0.6200 0.3113 0.5272
H -1.9202 -1.3070 -0.4801
SMILES: O=C=C(C[SiH3])CCl